Calculated electron affinities of radicals (isolated molecules, 298.15 K, from a machine-learned potential, ±0.02 eV)

radical: anion; electron affinity (eV)
- COC(=O)[C]1CCCN1: COC(=O)[C-]1CCCN1; 0.736
- COC(=O)C1CCC[N]1: COC(=O)C1CCC[N-]1; 1.101
- N#C[C]1CCCC(O)C1: N#C[C-]1CCCC(O)C1; 1.464
- c1ccc(OCC2[N]C3CCCNC3O2)nc1: c1ccc(OCC2[N-]C3CCCNC3O2)nc1; 1.583
- COC(=O)C(C)([NH])O: COC(=O)C(C)([NH-])O; 1.767
- N[CH]C(=O)C(=O)c1ccncc1: N[CH-]C(=O)C(=O)c1ccncc1; 1.938
- CC(C)(C)c1cccc(C=C[CH]C(=O)O)c1: CC(C)(C)c1cccc(C=C[CH-]C(=O)O)c1; 2.003
- [O]CCc1ncon1: [O-]CCc1ncon1; 2.170
- [NH]CC(=O)C(=O)c1ccncc1: [NH-]CC(=O)C(=O)c1ccncc1; 2.262
- [CH2]C(=O)Nc1ccc2cccc([N+](=O)[O-])c2c1: [CH2-]C(=O)Nc1ccc2cccc([N+](=O)[O-])c2c1; 2.366
- [CH2]S(=O)C=NOC(C)=O: [CH2-]S(=O)C=NOC(C)=O; 2.509
- [CH2]C(=O)ON=CS(C)=O: [CH2-]C(=O)ON=CS(C)=O; 2.514
- COC(=O)C(C)(N)[O]: COC(=O)C(C)(N)[O-]; 2.525
- N#CC1CCCC([O])C1: N#CC1CCCC([O-])C1; 2.531
- [S]c1cncnc1: [S-]c1cncnc1; 2.881
- CC(=O)[N]c1ccc2cccc([N+](=O)[O-])c2c1: CC(=O)[N-]c1ccc2cccc([N+](=O)[O-])c2c1; 3.093
- CC(C)(C)c1cccc(C=CCC([O])=O)c1: CC(C)(C)c1cccc(C=CCC(=O)[O-])c1; 3.765